Vibrations, computed (gas phase, harmonic)

**COC(=O)[C@@H](N)C(=O)NCO, C5H10N2O4**

Vibrational wavenumbers, cm⁻¹: 40, 55, 74, 98, 119, 152, 202, 222, 259, 282, 321, 340, 374, 479, 505, 526, 606, 653, 689, 753, 821, 893, 900, 970, 1021, 1059, 1094, 1100, 1132, 1184, 1204, 1222, 1233, 1253, 1306, 1342, 1411, 1418, 1445, 1481, 1498, 1506, 1509, 1548, 1672, 1736, 1795, 3067, 3070, 3093, 3149, 3154, 3187, 3492, 3588, 3605, 3794
Zero-point energy: 106.8 kcal/mol
Entropy at 298.15 K (vibrations below 60 cm^-1 counted as 60): 457.4 J/(mol K)
Rotational constants (GHz): 2.038, 0.626, 0.554

**COC(=O)[C@@H](N)C(=O)NCOc1ccccc1, C11H14N2O4**

Vibrational wavenumbers, cm⁻¹: 16, 21, 47, 53, 95, 104, 106, 150, 177, 218, 233, 241, 274, 290, 337, 344, 370, 404, 421, 498, 518, 532, 561, 615, 628, 668, 698, 708, 747, 767, 794, 836, 847, 894, 916, 919, 977, 985, 1000, 1016, 1029, 1045, 1075, 1099, 1110, 1133, 1163, 1170, 1185, 1202, 1205, 1222, 1228, 1247, 1262, 1311, 1339, 1345, 1365, 1417, 1429, 1480, 1492, 1497, 1506, 1528, 1534, 1560, 1640, 1651, 1671, 1750, 1796, 3069, 3083, 3094, 3140, 3153, 3184, 3187, 3192, 3203, 3210, 3214, 3491, 3572, 3588
Zero-point energy: 157.4 kcal/mol
Entropy at 298.15 K (vibrations below 60 cm^-1 counted as 60): 541.8 J/(mol K)
Rotational constants (GHz): 0.758, 0.290, 0.248

**COC(=O)[C@@H](N)C(=O)NCP(C)C, C7H15N2O3P**

Vibrational wavenumbers, cm⁻¹: 22, 41, 49, 68, 83, 102, 149, 174, 201, 214, 220, 236, 244, 266, 269, 283, 323, 341, 373, 441, 522, 582, 651, 665, 685, 719, 730, 741, 760, 824, 850, 894, 902, 918, 962, 969, 986, 1028, 1100, 1130, 1184, 1206, 1221, 1235, 1251, 1285, 1314, 1318, 1335, 1337, 1419, 1449, 1459, 1473, 1476, 1481, 1484, 1497, 1506, 1560, 1665, 1741, 1787, 3024, 3031, 3056, 3070, 3103, 3110, 3116, 3121, 3124, 3134, 3154, 3187, 3489, 3588, 3590
Zero-point energy: 144.8 kcal/mol
Entropy at 298.15 K (vibrations below 60 cm^-1 counted as 60): 533.4 J/(mol K)
Rotational constants (GHz): 1.282, 0.364, 0.352

**COC(=O)[C@@H](N)C(=O)NC[S@@](C)=O, C6H12N2O4S**

Vibrational wavenumbers, cm⁻¹: 45, 47, 73, 79, 95, 119, 136, 188, 197, 227, 232, 240, 276, 296, 339, 349, 360, 375, 462, 545, 584, 644, 658, 678, 702, 737, 809, 874, 917, 940, 952, 975, 1012, 1018, 1088, 1105, 1183, 1190, 1208, 1229, 1233, 1244, 1295, 1312, 1326, 1342, 1412, 1444, 1458, 1474, 1481, 1497, 1507, 1564, 1671, 1753, 1806, 3048, 3054, 3076, 3079, 3154, 3157, 3159, 3171, 3190, 3495, 3562, 3572
Zero-point energy: 124.0 kcal/mol
Entropy at 298.15 K (vibrations below 60 cm^-1 counted as 60): 512.5 J/(mol K)
Rotational constants (GHz): 0.928, 0.593, 0.446